Computed geometry of C=C[C@H]1C=CCC[C@@H]1CC#N, C10H13N (gas phase, Å, at the energy minimum):

24
C=C[C@H]1C=CCC[C@@H]1CC#N
H -2.047 -0.437 -1.378
C -0.704 -2.005 -1.598
H 0.029 -0.200 3.069
C 1.507 0.667 1.802
H -1.326 0.248 0.865
H 2.217 1.155 2.458
H -0.592 -2.046 1.632
C 0.099 -1.309 1.217
H -0.894 2.659 -2.935
H 1.916 1.990 0.231
H 0.905 -0.009 -1.175
C 0.774 -0.527 2.336
H 0.851 -1.859 0.646
C -0.641 -0.368 0.273
H 1.468 -1.170 2.879
H 0.182 1.165 -3.112
H -0.914 2.376 -0.517
C 0.351 0.571 -0.427
H -2.236 -1.748 -0.214
N -0.049 -2.682 -2.268
C -0.365 1.679 -1.145
C 1.335 1.140 0.566
C -0.361 1.844 -2.467
C -1.504 -1.132 -0.737

Rotational constants (GHz): 1.336, 1.015, 0.680